Enthalpies of homolysis, calculated (isolated molecules, 298.15 K, from a machine-learned potential, ±1.9 kJ/mol)

O=C(O)C1C=CC1

bond: radicals formed | enthalpy of homolysis (kJ/mol)
- C-O: O=[C]C1C=CC1 + [OH] | 455.4
- C-C: O=[C]O + [CH]1C=CC1 | 348.1
- O-H: [O]C(=O)C1C=CC1 + [H] | 457.3
- C-H: O=C(O)[C]1C=CC1 + [H] | 358.5
- C-H: O=C(O)C1[C]=CC1 + [H] | 471.5
- C-H: O=C(O)C1C=[C]C1 + [H] | 470.6
- C-H: O=C(O)C1[CH]C=C1 + [H] | 384.3

c1cc2scnc2cn1

- C-H: [c]1cc2scnc2cn1 + [H] | 453.2
- C-H: [c]1cncc2ncsc12 + [H] | 475.3
- C-H: [c]1nc2cnccc2s1 + [H] | 463.5
- C-H: [c]1nccc2scnc12 + [H] | 450.4

CN(C)CC#CCBr

- C-N: [CH3] + C[N]CC#CCBr | 337.6
- C-N: C[N]C + [CH2]C#CCBr | 282.5
- C-C: [CH2]N(C)C + [C]#CCBr | 490.4
- C-C: [C]#CCN(C)C + [CH2]Br | 507.3
- C-Br: [CH2]C#CCN(C)C + [Br] | 239.0
- C-H: [CH2]N(C)CC#CCBr + [H] | 392.3
- C-H: CN(C)[CH]C#CCBr + [H] | 332.3
- C-H: CN(C)CC#C[CH]Br + [H] | 368.2